Isomers (computed, isolated molecules, 298.15 K)

**C8H16ClN (±0.2 kcal/mol)**

{"isomer": "CN(/C=C/Cl)CC(C)(C)C", "enthalpy_above_the_lowest_of_these_kcal_per_mol": 0.0}
{"isomer": "CN(/C=C\\Cl)CC(C)(C)C", "enthalpy_above_the_lowest_of_these_kcal_per_mol": 1.6}

**C7H18Si (±0.4 kcal/mol)**

{"isomer": "CCCC[Si](C)(C)C", "enthalpy_above_the_lowest_of_these_kcal_per_mol": 0.0}
{"isomer": "CC(C)C[SiH2]C(C)C", "enthalpy_above_the_lowest_of_these_kcal_per_mol": 22.5}
{"isomer": "CC(C)(C)CCC[SiH3]", "enthalpy_above_the_lowest_of_these_kcal_per_mol": 27.1}

**C13H13NO2 (±0.7 kcal/mol)**

{"isomer": "N=C(Cc1ccccc1)OCc1ccco1", "enthalpy_above_the_lowest_of_these_kcal_per_mol": 0.0}
{"isomer": "C=C[C@H](OC)O/C=C\\c1ccc(C#N)cc1", "enthalpy_above_the_lowest_of_these_kcal_per_mol": 24.0}
{"isomer": "CC#C[C@H]1CC[C@@H]1c1ccc([N+](=O)[O-])cc1", "enthalpy_above_the_lowest_of_these_kcal_per_mol": 89.2}

**C6H12O5 (±0.5 kcal/mol)**

{"isomer": "O=C(O)CC[C@H](O)[C@@H](O)CO", "enthalpy_above_the_lowest_of_these_kcal_per_mol": 0.0}
{"isomer": "CO[C@](O)(CCO)CC(=O)O", "enthalpy_above_the_lowest_of_these_kcal_per_mol": 5.9}
{"isomer": "CC(=O)OC[C@H](O)[C@@H](O)CO", "enthalpy_above_the_lowest_of_these_kcal_per_mol": 7.8}
{"isomer": "COC[C@H](O)[C@H](O)CC(=O)O", "enthalpy_above_the_lowest_of_these_kcal_per_mol": 10.0}
{"isomer": "COC(=O)C[C@H](O)[C@H](O)OC", "enthalpy_above_the_lowest_of_these_kcal_per_mol": 13.6}
{"isomer": "COC(=O)[C@](O)(CCO)OC", "enthalpy_above_the_lowest_of_these_kcal_per_mol": 18.8}
{"isomer": "COC(CO)(CC(=O)O)OC", "enthalpy_above_the_lowest_of_these_kcal_per_mol": 19.2}
{"isomer": "COC(CO)(OC)OC(C)=O", "enthalpy_above_the_lowest_of_these_kcal_per_mol": 20.2}
{"isomer": "COC(CC(=O)O)(OC)OC", "enthalpy_above_the_lowest_of_these_kcal_per_mol": 21.1}
{"isomer": "COCOCOCCC(=O)O", "enthalpy_above_the_lowest_of_these_kcal_per_mol": 24.4}
{"isomer": "COC(=O)C(CO)(OC)OC", "enthalpy_above_the_lowest_of_these_kcal_per_mol": 34.3}
{"isomer": "COCC(OC)(OC)C(=O)O", "enthalpy_above_the_lowest_of_these_kcal_per_mol": 36.0}

**C13H17F (±0.2 kcal/mol)**

{"isomer": "Cc1ccc([C@H]2CC[C@H](CF)C2)cc1", "enthalpy_above_the_lowest_of_these_kcal_per_mol": 0.0}
{"isomer": "Cc1ccc([C@H]2CC[C@@H](CF)C2)cc1", "enthalpy_above_the_lowest_of_these_kcal_per_mol": 0.3}

**C12H9F3O2 (±0.7 kcal/mol)**

{"isomer": "O=C(O)[C@@H]1[C@H]2[C@H](c3ccc(C(F)(F)F)cc3)[C@@H]12", "enthalpy_above_the_lowest_of_these_kcal_per_mol": 0.0}
{"isomer": "O=C(O)CC1=C[C@H]1c1ccc(C(F)(F)F)cc1", "enthalpy_above_the_lowest_of_these_kcal_per_mol": 5.7}
{"isomer": "COC(=O)[C@H]1C=C1c1ccc(C(F)(F)F)cc1", "enthalpy_above_the_lowest_of_these_kcal_per_mol": 12.8}
{"isomer": "CC(=O)OC1=C[C@H]1c1ccc(C(F)(F)F)cc1", "enthalpy_above_the_lowest_of_these_kcal_per_mol": 19.7}
{"isomer": "COC(=O)C1=C[C@H]1c1ccc(C(F)(F)F)cc1", "enthalpy_above_the_lowest_of_these_kcal_per_mol": 20.0}